## Vibrations of CC(C)C1CCN(O)CC1, C8H17NO (computed, isolated molecules, harmonic)

Harmonic vibrations (cm^-1): 57, 84, 173, 217, 229, 242, 253, 269, 316, 364, 370, 412, 425, 466, 492, 502, 594, 796, 816, 841, 884, 929, 949, 977, 978, 981, 1018, 1042, 1061, 1108, 1116, 1152, 1177, 1192, 1204, 1217, 1260, 1294, 1295, 1306, 1332, 1356, 1365, 1371, 1380, 1384, 1406, 1407, 1409, 1422, 1479, 1492, 1494, 1504, 1506, 1512, 1522, 1525, 2968, 2972, 2981, 3004, 3027, 3028, 3031, 3033, 3095, 3097, 3098, 3099, 3101, 3104, 3123, 3124, 3834
Zero-point energy: 649.8 kJ/mol
Entropy at 298.15 K (vibrations below 60 cm^-1 counted as 60): 420.2 J/(mol K)
Rotational constants (GHz): 2.988, 0.723, 0.611